Calculated reaction enthalpies from bond strengths (gas phase, 298.15 K, bond dissociation enthalpies in kcal/mol, ±0.5 kcal/mol):

COCC=CCC(=O)O + N → COCC=CCN + O=CO
Broken: C-C in COCC=CCC(=O)O 78.0, N-H in N 107.2
Formed: C-N in COCC=CCN 71.0, C-H in O=CO 98.4
ΔH = 185.2 - 169.4 = 15.8 kcal/mol